A relaxed molecule: calculated positions (Å); atoms in the order of the SMILES, hydrogens last

atom x y z
C1 0.624 0.802 -3.930
C2 1.164 0.912 -2.721
C3 0.581 1.627 -1.539
Cl4 -1.024 2.405 -1.941
N5 0.482 0.752 -0.433
C6 0.355 1.235 0.834
C7 -0.039 0.524 1.912
C8 -0.442 -0.867 1.797
O9 -0.451 -1.516 0.765
O10 -0.819 -1.385 2.977
C11 -1.232 -2.753 2.918
H12 -0.330 1.247 -4.167
H13 1.142 0.256 -4.705
H14 2.121 0.454 -2.502
H15 1.201 2.477 -1.263
H16 0.118 -0.183 -0.579
H17 0.623 2.279 0.949
H18 -0.069 0.992 2.881
H19 -2.102 -2.859 2.275
H20 -1.475 -3.027 3.939
H21 -0.428 -3.376 2.534

SMILES: C=C[C@@H](Cl)N/C=C\C(=O)OC